Computed isomers (isolated molecules, 298.15 K)

C11H13O2P (±3 kJ/mol)

isomer: relative enthalpy (kJ/mol)
- CP(C)C(=O)CC(=O)c1ccccc1: 0.0
- Cc1ccc(C(=O)C(=O)P(C)C)cc1: 9.8
- CP(C)C(=C=O)COc1ccccc1: 87.9
- C=C/C=C(\C(=O)c1ccco1)P(C)C: 150.9

C7H10BrNO2 (±0.9 kJ/mol)

- CC(=O)NCC(=O)/C=C/CBr: 0.0
- CC(=O)NCC(=O)/C=C\CBr: 5.8

C7H11ClF3NO2S2 (±1.1 kJ/mol)

- CN(CC(F)(F)F)[C@H]1CS[C@@]1(Cl)S(C)(=O)=O: 0.0
- CN(CC(F)(F)F)[C@H]1CS[C@]1(Cl)S(C)(=O)=O: 10.0